**Electron affinities of radicals (computed, isolated molecules, 298.15 K, ±2 kJ/mol)**

radical: anion, electron affinity (kJ/mol)
CC(=O)OC=CC=C[NH]: CC(=O)OC=CC=C[NH-], 154.4
[CH2]C(=O)NC=CC=CN(C)C: [CH2-]C(=O)NC=CC=CN(C)C, 180.6
CC(=O)[N]C=CC=CN(C)C: CC(=O)[N-]C=CC=CN(C)C, 190.3
[CH2]C(=O)OC=CC=CN: [CH2-]C(=O)OC=CC=CN, 219.3
[CH2]C(=O)OC=CC=CCl: [CH2-]C(=O)OC=CC=CCl, 237.4
[CH2]C(=O)OC=CC=CC#N: [CH2-]C(=O)OC=CC=CC#N, 264.5
[CH2]C(=O)OC=CC=CC=O: [CH2-]C(=O)OC=CC=CC=O, 269.1
CC(C)(C)C=CC=CB([O])O: CC(C)(C)C=CC=CB([O-])O, 303.5